# Geometry and vibrations (calculated, isolated molecules, Å, at the energy minimum)

## CC(=O)OCC(=N)S(C)(=O)=O, C5H9NO4S

Vibrational wavenumbers, cm⁻¹: 47, 51, 57, 96, 108, 157, 180, 187, 284, 296, 324, 328, 392, 435, 472, 521, 573, 610, 650, 768, 795, 864, 944, 964, 980, 996, 1021, 1069, 1075, 1111, 1176, 1275, 1291, 1321, 1358, 1376, 1409, 1432, 1449, 1453, 1480, 1483, 1487, 1712, 1795, 3066, 3069, 3090, 3145, 3146, 3172, 3185, 3188, 3421
Zero-point energy: 94.8 kcal/mol
Entropy at 298.15 K (vibrations below 60 cm^-1 counted as 60): 464.4 J/(mol K)
Rotational constants (GHz): 2.078, 0.581, 0.562

20
C5H9NO4S
H 0.918 -2.230 0.397
H -1.890 0.046 3.142
H -0.343 0.185 3.964
O 1.604 -1.241 -2.487
C 0.901 1.234 -2.055
O 0.031 1.244 1.051
C -0.947 0.589 3.155
O -0.631 -0.464 -3.290
H 1.359 1.554 -2.989
C -0.320 -0.930 -0.748
H 1.542 -0.581 0.262
H -2.012 -0.903 -1.551
H 0.014 1.819 -1.832
C -0.250 0.385 1.849
N -1.565 -1.102 -0.652
O 0.038 -0.917 1.645
H -1.125 1.647 3.307
S 0.424 -0.442 -2.318
C 0.642 -1.179 0.386
H 1.610 1.286 -1.236

## OB(O)[C@H](Br)COC(F)(F)F, C3H5BBrF3O3

Vibrational wavenumbers, cm⁻¹: 19, 40, 44, 90, 124, 158, 200, 273, 317, 422, 438, 442, 458, 557, 593, 602, 626, 631, 681, 743, 794, 907, 999, 1023, 1045, 1057, 1117, 1166, 1195, 1244, 1280, 1293, 1313, 1394, 1436, 1462, 1513, 3061, 3104, 3125, 3813, 3857
Zero-point energy: 63.8 kcal/mol
Entropy at 298.15 K (vibrations below 60 cm^-1 counted as 60): 455.7 J/(mol K)
Rotational constants (GHz): 1.049, 0.477, 0.380

16
C3H5BBrF3O3
O -1.267 1.964 -0.293
C 0.471 -0.424 -0.817
H -1.626 2.657 0.265
O -2.430 0.569 1.201
H 0.765 0.490 -1.334
B -1.624 0.724 0.129
C 2.280 -0.247 0.662
H 0.887 -1.294 -1.322
F 2.576 -0.240 1.947
C -1.034 -0.473 -0.744
H -1.422 -0.423 -1.760
O 0.954 -0.379 0.535
Br -1.627 -2.209 -0.071
F 2.735 0.888 0.117
F 2.951 -1.245 0.077
H -2.590 -0.357 1.407

## COC/C=C/C=N/[S@](C)=O, C6H11NO2S

Vibrational wavenumbers, cm⁻¹: 51, 62, 73, 89, 146, 164, 212, 222, 240, 296, 306, 340, 351, 426, 442, 540, 676, 710, 730, 799, 938, 955, 972, 998, 1029, 1042, 1073, 1137, 1176, 1187, 1188, 1237, 1270, 1278, 1320, 1330, 1382, 1424, 1456, 1466, 1481, 1502, 1503, 1520, 1634, 1705, 2961, 2984, 2999, 3052, 3056, 3065, 3148, 3155, 3162, 3170, 3212
Zero-point energy: 105.9 kcal/mol
Entropy at 298.15 K (vibrations below 60 cm^-1 counted as 60): 457.8 J/(mol K)
Rotational constants (GHz): 3.927, 0.341, 0.324

21
C6H11NO2S
H 2.336 -4.464 2.310
S 1.994 -2.151 2.537
H 0.779 0.421 -0.708
C -1.044 0.962 0.207
H -0.120 -0.676 2.088
C 2.093 -3.676 1.601
H -2.090 2.380 -3.358
H -1.683 0.835 1.074
C 0.541 -0.564 1.224
H 1.120 -3.852 1.147
H -2.541 1.503 -1.198
C -1.564 1.870 -0.852
C -1.152 2.771 -2.954
H 2.869 -3.579 0.847
H -1.320 3.791 -2.596
C 0.124 0.313 0.145
N 1.648 -1.207 1.163
H -0.402 2.786 -3.738
O 0.811 -2.276 3.409
O -0.662 1.945 -1.922
H -1.737 2.868 -0.425

## COC/C=C\C=N\[S@](C)=O, C6H11NO2S

Vibrational wavenumbers, cm⁻¹: 29, 49, 67, 97, 128, 191, 205, 228, 231, 264, 317, 344, 407, 440, 470, 550, 605, 708, 748, 774, 955, 971, 985, 998, 1012, 1027, 1040, 1137, 1166, 1173, 1190, 1232, 1253, 1280, 1330, 1356, 1407, 1445, 1456, 1466, 1481, 1501, 1508, 1521, 1624, 1697, 2967, 2997, 3033, 3051, 3055, 3094, 3147, 3162, 3170, 3172, 3194
Zero-point energy: 105.9 kcal/mol
Entropy at 298.15 K (vibrations below 60 cm^-1 counted as 60): 458.3 J/(mol K)
Rotational constants (GHz): 2.518, 0.404, 0.370

21
C6H11NO2S
C 0.903 -1.647 -0.366
H -3.155 1.961 -2.968
C -0.166 -1.243 -1.068
C 1.318 -1.177 0.989
N -2.093 0.106 -1.367
C -1.102 -0.224 -0.623
S -3.114 1.289 -0.688
H 2.924 -1.399 3.031
C 3.207 -0.680 2.256
H -1.806 2.709 -2.050
H -3.479 3.309 -1.834
O -2.497 1.900 0.504
H 1.549 -2.406 -0.789
H -0.372 -1.681 -2.035
H 0.995 -1.906 1.745
C -2.860 2.439 -2.038
H -0.954 0.270 0.338
H 2.818 0.305 2.533
O 2.725 -1.080 0.993
H 4.289 -0.632 2.188
H 0.871 -0.213 1.250

## O=C(C[C@H](c1ncccn1)[C@@H]1CCO1)c1ccc2nncnc2c1, C17H15N5O2

Vibrational wavenumbers, cm⁻¹: 15, 20, 38, 44, 54, 72, 87, 96, 116, 170, 172, 192, 224, 236, 250, 287, 335, 373, 391, 407, 428, 453, 460, 484, 530, 556, 568, 596, 617, 639, 646, 669, 692, 748, 780, 792, 798, 816, 818, 830, 845, 864, 898, 917, 927, 964, 968, 979, 981, 986, 1003, 1004, 1008, 1012, 1013, 1032, 1033, 1076, 1094, 1111, 1125, 1136, 1138, 1159, 1171, 1198, 1199, 1218, 1228, 1248, 1269, 1271, 1281, 1288, 1306, 1310, 1320, 1342, 1365, 1388, 1404, 1409, 1445, 1451, 1470, 1476, 1485, 1499, 1504, 1536, 1552, 1610, 1611, 1624, 1663, 1744, 3030, 3034, 3040, 3072, 3096, 3105, 3111, 3168, 3174, 3177, 3204, 3208, 3212, 3219, 3221
Zero-point energy: 189.8 kcal/mol
Entropy at 298.15 K (vibrations below 60 cm^-1 counted as 60): 606.3 J/(mol K)
Rotational constants (GHz): 0.520, 0.118, 0.107

39
C17H15N5O2
N -3.609 -1.640 -5.455
C 0.391 3.531 2.482
C 3.551 -0.264 2.556
H -0.166 -1.365 -2.195
C -1.850 -0.912 -0.926
C 4.062 0.647 1.435
H 4.275 -1.001 2.892
H -3.700 -0.496 0.089
C 0.832 0.955 1.915
C -1.234 -1.227 -2.112
C -3.410 -1.203 -3.219
H -5.105 -0.754 -1.972
C 1.095 -0.498 1.606
C -3.263 -0.739 -0.869
O -1.666 -0.514 1.385
H 0.835 2.913 4.499
C -2.255 -1.805 -5.471
N -4.185 -1.340 -4.329
C 0.736 2.614 3.463
C 0.285 3.037 1.191
H 0.014 3.681 0.364
O 3.219 -0.009 0.461
C -2.014 -1.380 -3.283
H 5.115 0.558 1.175
H 3.089 0.226 3.406
H 0.632 -1.975 0.108
H 3.795 1.700 1.538
C -4.032 -0.879 -1.987
H -1.847 -2.054 -6.440
N 0.503 1.756 0.898
H 0.836 -0.345 -0.517
C 2.588 -0.804 1.490
H 0.208 4.569 2.711
H 0.701 -1.076 2.445
H 2.700 -1.869 1.273
N 0.958 1.328 3.194
C 0.421 -0.920 0.310
C -1.078 -0.750 0.350
N -1.427 -1.694 -4.461

## O=C(O)[C@H]1C(=O)NC(=O)[C@H]1C(F)F, C6H5F2NO4

Vibrational wavenumbers, cm⁻¹: 54, 74, 81, 144, 166, 180, 217, 296, 355, 411, 414, 446, 519, 583, 606, 635, 651, 680, 708, 793, 804, 808, 824, 927, 989, 1016, 1067, 1137, 1165, 1201, 1237, 1246, 1280, 1314, 1334, 1367, 1393, 1406, 1418, 1457, 1784, 1840, 1858, 3045, 3135, 3167, 3497, 3620
Zero-point energy: 76.3 kcal/mol
Entropy at 298.15 K (vibrations below 60 cm^-1 counted as 60): 435.7 J/(mol K)
Rotational constants (GHz): 1.163, 0.780, 0.559

18
C6H5F2NO4
C 0.770 -0.115 0.441
O -0.107 0.223 -2.991
C 0.036 -0.082 -1.843
H 0.396 -1.652 2.213
C -1.114 1.447 -0.250
C 0.342 -1.495 -0.032
H 1.863 -0.124 0.388
C 0.229 0.837 -0.635
O 0.368 -0.818 2.723
F -1.959 0.437 0.111
H -0.195 -2.185 -1.935
H 0.910 1.645 -0.888
F -1.657 2.070 -1.314
O 0.316 -2.508 0.634
H -1.040 2.143 0.578
N 0.038 -1.392 -1.359
O 0.352 1.353 2.265
C 0.451 0.216 1.895